## Computed bonds broken and formed (gas phase, 298.15 K, bond dissociation enthalpies in kcal/mol, machine-learned potential, ±0.5 kcal/mol)

CC(C)c1cc(C2CC2)n[nH]1 + ammonia, N -> methylamine, CN + CCc1cc(C2CC2)n[nH]1
Broken: C-C in CC(C)c1cc(C2CC2)n[nH]1 76.4, N-H in ammonia, N 107.2
Formed: C-N in methylamine, CN 84.2, C-H in CCc1cc(C2CC2)n[nH]1 86.9
ΔH = 183.6 - 171.1 = 12.5 kcal/mol

CC(C)c1cc(C=O)n[nH]1 + hydrogen, [H][H] -> CCc1cc(C=O)n[nH]1 + methane, C
Broken: C-C in CC(C)c1cc(C=O)n[nH]1 77.0, H-H in hydrogen, [H][H] 104.1
Formed: C-H in CCc1cc(C=O)n[nH]1 87.6, C-H in methane, C 104.7
ΔH = 181.1 - 192.3 = -11.2 kcal/mol